Electron affinities of radicals, calculated (isolated molecules, 298.15 K, ±0.6 kcal/mol)

radical: anion | electron affinity (kcal/mol)
COc1ccc(C2C[C]2C(=O)O)cc1: COc1ccc(C2C[C-]2C(=O)O)cc1 | 47.3
COc1ccc(C2CC2C([O])=O)cc1: COc1ccc(C2CC2C(=O)[O-])cc1 | 80.1
CC(C)c1cc(C[NH])nc([N+](=O)[O-])c1: CC(C)c1cc(C[NH-])nc([N+](=O)[O-])c1 | 34.6
COC1=NC(c2ccccc2)=C[N]1: COc1nc(-c2ccccc2)c[n-]1 | 55.3
CC(C)(C)[C](N)C(=O)NCC#N: CC(C)(C)[C-](N)C(=O)NCC#N | 34.4
CC(C)(C)C(N)C(=O)[N]CC#N: CC(C)(C)C(N)C(=O)[N-]CC#N | 84.5
CC(C)(C)C(N)C(=O)N[CH]C#N: CC(C)(C)C(N)C(=O)N[CH-]C#N | 37.3